**Conformers of OB(O)CSSCS, calculated (isolated molecules, atoms numbered as in the SMILES, hydrogens last, from a machine-learned potential, ±0.1 kcal/mol)**

conformer: shape | energy above the lowest (kcal/mol)
1: H9-O1-B2-O3 177°; O1-B2-O3-H10 0°; O1-B2-C4-S5 25°; B2-C4-S5-S6 64°; C4-S5-S6-C7 85° | 0.00
2: H9-O1-B2-O3 179°; O1-B2-O3-H10 2°; O1-B2-C4-S5 23°; B2-C4-S5-S6 77°; C4-S5-S6-C7 -91° | 0.69
3: H9-O1-B2-O3 178°; O1-B2-O3-H10 -180°; O1-B2-C4-S5 23°; B2-C4-S5-S6 65°; C4-S5-S6-C7 88° | 2.72
4: H9-O1-B2-O3 1°; O1-B2-O3-H10 0°; O1-B2-C4-S5 -127°; B2-C4-S5-S6 -146°; C4-S5-S6-C7 95° | 4.62

15
OB(O)CSSCS conformer 1, 0.00 kcal/mol
O -1.65 -1.11 -1.87
B -0.54 -0.33 -1.92
O 0.48 -0.67 -2.76
C -0.38 1.00 -1.09
S -1.41 1.04 0.41
S -0.64 -0.49 1.51
C 0.74 0.33 2.36
S 1.63 -0.88 3.34
H -2.27 -0.80 -1.21
H 0.28 -1.47 -3.25
H 0.65 1.21 -0.83
H -0.74 1.85 -1.69
H 1.39 0.82 1.64
H 0.35 1.07 3.06
H 2.11 -1.57 2.30

15
OB(O)CSSCS conformer 2, 0.69 kcal/mol
O -0.41 1.68 -0.77
B 0.06 0.67 -1.56
O -0.66 0.28 -2.64
C 1.44 -0.05 -1.27
S 2.01 0.08 0.45
S 0.86 -1.28 1.44
C -0.58 -0.33 2.00
S -1.68 -1.45 2.89
H 0.19 1.85 -0.04
H -1.46 0.80 -2.75
H 1.44 -1.10 -1.57
H 2.22 0.44 -1.86
H -0.27 0.42 2.71
H -1.09 0.13 1.16
H -2.07 -2.15 1.82

15
OB(O)CSSCS conformer 3, 2.72 kcal/mol
O -2.12 -0.94 1.69
B -0.78 -0.98 1.84
O -0.31 -0.71 3.09
C 0.19 -1.40 0.65
S -0.52 -1.17 -1.00
S -0.74 0.85 -1.11
C 0.88 1.37 -1.75
S 0.85 3.14 -2.06
H -2.38 -1.11 0.78
H 0.65 -0.75 3.15
H 1.17 -0.91 0.69
H 0.39 -2.48 0.72
H 1.12 0.80 -2.64
H 1.65 1.20 -0.99
H -0.04 3.09 -3.06

15
OB(O)CSSCS conformer 4, 4.62 kcal/mol
O 1.85 0.72 2.58
B 0.91 0.59 1.60
O -0.31 1.21 1.60
C 1.24 -0.38 0.39
S 1.03 0.47 -1.21
S 0.34 -0.97 -2.45
C -1.46 -0.72 -2.36
S -2.22 -0.94 -0.74
H 1.60 1.29 3.31
H -0.48 1.77 2.36
H 2.24 -0.79 0.45
H 0.52 -1.20 0.40
H -1.70 0.27 -2.74
H -1.89 -1.47 -3.02
H -1.66 0.14 -0.17